Calculated geometry (isolated molecules, Å, at the energy minimum):

43
C14H23NO5
H 0.943 -0.743 4.552
H -0.242 -2.162 -1.756
H -0.177 -2.333 1.463
H 0.507 -1.234 -3.050
C -0.353 0.536 -1.244
C 0.638 -1.584 -2.025
C -0.435 1.534 -2.319
O -2.693 2.100 -1.968
H 2.066 1.254 -1.220
C -0.384 -1.413 0.922
C 1.800 -0.027 2.726
C -0.694 -0.294 3.244
H -0.752 0.761 3.521
C -1.217 -0.475 1.798
N 2.085 0.281 -1.505
H -1.300 0.162 -0.875
H -4.375 1.585 -3.072
H -0.993 -1.719 0.071
C -1.762 1.902 -2.899
H -1.360 -0.823 3.928
C 2.052 -1.946 0.516
H -1.318 0.499 1.317
H 2.182 0.254 -2.511
C -3.991 2.418 -2.489
O -1.947 1.972 -4.088
O 3.225 -1.652 -0.056
H -2.227 -0.885 1.841
C 0.842 -0.391 -1.093
H -3.935 3.300 -3.120
H 0.380 1.648 -3.022
H 0.785 -1.857 3.222
H 2.730 -0.601 2.743
H -4.613 2.602 -1.622
O 1.903 -2.980 1.112
C 0.967 -0.849 0.410
H 2.342 0.773 0.834
C 0.724 -0.801 3.485
C 1.451 0.333 1.281
H 3.103 -0.838 -0.600
H 2.007 0.911 3.247
O -0.152 1.921 -0.975
H 0.685 1.107 1.268
H 1.503 -2.245 -1.992
SMILES: COC(=O)[C@H]1O[C@@H]1[C@@](C)(N)C1(C(=O)O)CCCCCC1

41
C16H19NO5
H -0.717 2.062 -0.463
O 0.293 -0.769 2.399
C 1.089 2.759 1.455
O 2.113 0.702 0.693
H -1.622 1.751 1.674
H 0.347 -2.490 -0.610
C 3.086 3.395 0.356
H 1.509 3.341 -1.184
H -1.505 -2.600 1.556
O 0.319 2.012 2.382
H 0.495 3.608 1.089
O -2.334 0.356 -1.258
H -3.091 -2.235 2.288
C -0.126 1.333 0.086
H 1.742 0.308 1.499
C -0.386 -2.699 -1.379
H -1.399 -5.258 -3.355
C -1.375 -4.272 -2.912
C -1.339 -0.349 -1.195
H -2.984 -1.282 -3.011
H 2.497 4.162 2.354
C -0.682 -0.134 2.072
C -0.634 1.300 1.590
C -1.306 -1.727 -1.776
H 2.685 2.033 -1.352
C 1.304 1.803 0.304
H -3.043 -3.544 -4.051
H 3.014 2.471 2.350
H 0.288 -4.718 -1.629
C -2.269 -2.043 -2.733
O -1.916 -0.621 2.020
C -0.423 -3.968 -1.946
C 2.140 2.642 -0.636
H -1.609 -2.236 3.291
C -2.299 -3.308 -3.304
N -0.199 0.070 -0.589
H 3.165 4.445 0.082
C 2.482 3.235 1.788
C -2.030 -2.021 2.313
H 4.087 2.975 0.324
H 0.635 -0.493 -0.581
SMILES: COC(=O)[C@H]1O[C@H]2CCC[C@]2(O)[C@H]1NC(=O)c1ccccc1

41
C16H19NO5
N -0.316 0.368 -0.516
H -0.552 0.025 -1.430
H 0.607 2.669 -4.774
O -0.359 -1.196 3.526
H 1.435 -1.713 -0.672
H -1.122 4.222 -0.412
C 1.079 -3.750 -0.111
H -1.101 5.769 -2.363
H 0.834 -0.109 5.559
C -0.940 -2.609 -1.100
H 1.078 1.651 5.357
O 0.931 0.636 3.624
H 1.417 0.356 1.272
C 0.382 -0.396 3.000
C 0.548 0.777 4.999
H -0.237 4.981 -4.544
C -0.741 4.755 -2.468
H -2.007 -2.814 -1.105
C 0.214 3.010 -3.827
H 0.316 -4.070 -2.153
C -0.490 -1.994 0.210
H -1.384 -0.253 1.172
C 0.188 2.148 -2.737
H 0.865 -4.311 0.794
C -0.489 -0.520 0.612
O -0.417 2.169 0.833
C -0.307 2.587 -1.509
H 2.041 -4.065 -0.506
O 1.479 -1.726 1.386
C -0.761 3.898 -1.377
C -0.076 -3.913 -1.150
H 0.586 1.147 -2.844
O -1.123 -2.746 1.223
H -0.527 0.919 5.071
C 1.001 -2.270 0.172
H -0.704 -1.971 -1.953
H -0.829 -2.429 2.092
H -0.684 -4.777 -0.900
C 0.778 -0.483 1.543
C -0.357 1.714 -0.298
C -0.256 4.312 -3.695
SMILES: COC(=O)[C@H]1O[C@H]2CCC[C@]2(O)[C@@H]1NC(=O)c1ccccc1

41
C16H19NO5
C 2.312 -3.448 -0.295
C 0.166 1.697 -0.332
H -0.372 6.129 -1.496
H 2.528 -3.705 1.895
O 0.705 -1.962 1.719
H -2.636 5.754 -2.418
C -1.567 -1.326 1.250
H -3.635 3.493 -2.359
H -3.374 -2.698 3.507
H -3.908 -1.349 2.464
O -1.899 -1.869 2.416
H 0.894 4.224 -0.517
O 0.952 1.913 0.591
C 2.764 -3.003 1.098
H 2.521 -0.989 1.975
C -0.089 4.079 -0.941
C -2.078 4.927 -2.003
H 2.334 0.813 0.167
C -0.107 -0.938 1.192
C -0.803 5.138 -1.483
C 2.041 -1.684 1.282
C -0.638 2.798 -0.936
O -2.344 -1.127 0.346
H 1.834 -2.159 -2.028
C 2.397 -2.149 -1.095
H -3.553 -2.929 1.744
N -0.017 0.470 -0.867
C -3.280 -2.234 2.533
H -0.062 -1.563 -0.835
H 3.840 -2.822 1.098
H 2.926 -4.243 -0.714
C -2.638 3.655 -1.977
H 1.283 -3.811 -0.247
C 0.391 -0.770 -0.243
H -0.699 0.394 -1.599
H -2.378 1.609 -1.395
O 2.729 0.077 -0.327
C -1.919 2.588 -1.448
H 0.020 -0.002 1.750
H 3.438 -1.929 -1.333
C 1.920 -1.051 -0.137
SMILES: COC(=O)[C@H]1O[C@H]2CCC[C@@]2(O)[C@@H]1NC(=O)c1ccccc1

45
C16H23NO4S
H -0.636 3.854 -3.307
H 5.303 -0.571 1.271
C -2.845 0.464 0.288
C 1.197 0.723 -1.586
C -3.119 -0.642 -0.759
H 0.811 4.599 -2.604
H 4.578 0.995 0.929
H 2.781 1.512 -0.429
H -3.692 0.749 0.910
C 0.624 -0.587 1.191
C -3.272 -2.167 1.881
C 4.447 -0.081 0.812
C 2.812 -0.420 -1.256
C -2.593 -2.764 0.642
O 0.985 2.579 -3.054
H -2.899 -0.354 -1.785
N -0.506 0.152 1.087
C 0.449 3.882 -3.336
O 2.246 0.210 -2.440
H -4.127 -1.055 -0.726
S 4.583 -0.516 -0.973
H -2.754 -0.313 2.963
H -3.447 -2.902 2.665
C -2.052 -1.549 -0.099
H 0.363 0.016 -1.529
H -0.416 1.119 0.812
C -2.305 -1.063 2.311
C -1.819 -0.451 0.996
H -1.449 -1.505 2.822
O 0.618 -1.801 1.332
H 2.987 -1.611 1.275
C 2.148 0.624 -0.389
H -1.758 -3.393 0.953
H -1.191 -1.775 -0.724
H 3.281 -0.470 2.571
H -2.396 1.364 -0.133
H -4.241 -1.739 1.612
O -0.074 2.639 -1.071
C 1.903 0.230 1.055
H 1.791 1.134 1.657
H 0.805 4.129 -4.328
H -3.270 -3.361 0.030
H 2.362 -1.410 -1.151
C 0.637 2.083 -1.879
C 3.154 -0.556 1.491
SMILES: COC(=O)[C@H]1O[C@H]2SCC[C@H](C(=O)N[C@]34CCC[C@H]3CC4)[C@@H]21

49
C19H26O4
C 0.522 5.060 -2.513
C 0.153 0.488 -2.029
H -0.809 6.190 -3.756
H -0.595 -3.481 5.981
H -2.667 -3.415 -0.039
O -1.649 -4.562 1.267
C -0.086 1.609 -1.001
H 1.528 -2.728 0.478
O -1.849 -3.284 3.717
C 2.033 3.729 -1.017
C 0.564 -2.911 0.944
H -0.124 -1.970 5.187
H -0.423 -5.631 2.419
H 1.223 0.739 0.488
C -1.673 4.318 -3.140
H -0.378 -3.485 -0.877
H -2.150 -2.560 1.425
C 1.028 1.714 0.040
C -0.587 -2.807 -0.044
H -0.901 -0.717 0.293
C 0.165 -3.002 5.369
H -0.710 0.458 -2.699
C -1.846 -3.284 0.663
C 2.293 2.295 -0.576
C -0.550 -4.594 2.112
H 1.007 0.756 -2.656
H -1.702 -1.334 -1.136
H 2.858 4.103 -1.626
H 1.992 4.368 -0.129
C 0.378 -0.901 -1.440
C -0.269 2.922 -1.733
H 3.116 2.271 0.139
C -0.796 -3.765 3.393
O 0.318 -3.701 4.128
H -2.608 4.479 -3.657
C -0.666 5.279 -3.192
O 0.643 -4.223 1.489
C 0.738 3.891 -1.777
H 1.311 -0.913 -0.873
H 1.135 -3.050 5.851
H 0.515 -1.609 -2.262
H -2.249 2.406 -2.369
H 0.695 2.370 0.849
C -0.771 -1.386 -0.563
H 1.305 5.808 -2.546
H 2.601 1.691 -1.432
C -1.467 3.155 -2.416
H 0.428 -2.177 1.753
H -1.024 1.392 -0.483
SMILES: COC(=O)[C@@H]1OC[C@H](CCC[C@H]2CCCc3ccccc32)CO1